**Heats of reaction (calculated, isolated molecules, 298.15 K, machine-learned potential, ±0.6 kcal/mol)**

reaction: ΔH (kcal/mol) | Gibbs energy of reaction (kcal/mol)
- OC(O)COc1ccccc1 + chlorine, ClCl → OC(O)COc1ccc(Cl)cc1 + hydrogen chloride, Cl: -28.9 | -28.3
- OC(O)COc1ccccc1 → OC=COc1ccccc1 + water, O: 13.9 | 2.5
- OC(O)C[SiH3] → OC=C[SiH3] + water, O: 12.9 | 1.5
- OC(O)C[SiH3] → O=C(O)C[SiH3] + hydrogen, [H][H]: 1.4 | -7.6
- OC(O)Cc1ccccc1 + methane, C → CC(O)O + toluene, Cc1ccccc1: 3.3 | 0.3
- OC(O)Cc1ccccc1 → carboxymethylbenzene, O=C(O)Cc1ccccc1 + hydrogen, [H][H]: 3.9 | -5.1